## Electron affinities of radicals (computed, gas phase, 298.15 K, ±0.5 kcal/mol)

| radical | anion | electron affinity (kcal/mol) |
| --- | --- | --- |
| [CH2]C(=O)OC1CC(C(C)(C)C)CCC1=O | [CH2-]C(=O)OC1CC(C(C)(C)C)CCC1=O | 47.6 |
| CC(=O)O[C]1CC(C(C)(C)C)CCC1=O | CC(=O)O[C-]1CC(C(C)(C)C)CCC1=O | 45.9 |
| CC(=O)OC1CC(C(C)(C)C)C[CH]C1=O | CC(=O)OC1CC(C(C)(C)C)C[CH-]C1=O | 44.2 |
| CN(C)C[N]C(=O)OCCO | CN(C)C[N-]C(=O)OCCO | 70.9 |
| CN(C)CNC(=O)OCC[O] | CN(C)CNC(=O)OCC[O-] | 50.2 |
| [NH]C(CC1CC1)CC1CC1 | [NH-]C(CC1CC1)CC1CC1 | 21.3 |
| CSC1C[CH]C(=O)C(CO)C1 | CSC1C[CH-]C(=O)C(CO)C1 | 53.2 |
| CSC1CCC(=O)[C](CO)C1 | CSC1CCC(=O)[C-](CO)C1 | 50.4 |
| CSC1CCC(=O)C(C[O])C1 | CSC1CCC(=O)C(C[O-])C1 | 59.4 |
| CC(=O)[N]C(NC(=O)c1ccccc1)C(=O)O | CC(=O)[N-]C(NC(=O)c1ccccc1)C(=O)O | 89.9 |
| CC(=O)N[C](NC(=O)c1ccccc1)C(=O)O | CC(=O)N[C-](NC(=O)c1ccccc1)C(=O)O | 43.3 |
| CC(=O)NC([N]C(=O)c1ccccc1)C(=O)O | CC(=O)NC([N-]C(=O)c1ccccc1)C(=O)O | 94.7 |
| CC(=O)NC(NC(=O)c1ccccc1)C([O])=O | CC(=O)NC(NC(=O)c1ccccc1)C(=O)[O-] | 98.7 |
| [NH]Cc1cccc(C=CCO)c1 | [NH-]Cc1cccc(C=CCO)c1 | 27.5 |
| NCc1cccc(C=CC[O])c1 | NCc1cccc(C=CC[O-])c1 | 53.8 |
| CSc1cccc(CC[NH])c1 | CSc1cccc(CC[NH-])c1 | 25.4 |